Reaction enthalpies from bond strengths, computed (gas phase, 298.15 K, bond dissociation enthalpies in kJ/mol, ±2 kJ/mol):

CC(=O)CC(=O)OCF + S -> CS + O=CCC(=O)OCF
Broken: C-C in CC(=O)CC(=O)OCF 358, S-H in S 380
Formed: C-S in CS 311, C-H in O=CCC(=O)OCF 376
ΔH = 738 - 687 = 51 kJ/mol

Oc1nc(Cc2ccccc2)cs1 + OO -> Oc1ccccc1 + OCc1csc(O)n1
Broken: C-C in Oc1nc(Cc2ccccc2)cs1 376, O-O in OO 210
Formed: C-O in Oc1ccccc1 466, C-O in OCc1csc(O)n1 340
ΔH = 586 - 806 = -220 kJ/mol